Isomers, computed (isolated molecules, 298.15 K):

C14H16N2O2S (±1.2 kJ/mol):

isomer,ΔH relative to the lowest isomer listed (kJ/mol)
C#C[C@]12SCC[C@@H](C(=O)O)[C@H]1[C@H](C#N)[C@@H]1CCN[C@@H]12,0.0
C#C[C@]12SCC[C@H](C(=O)O)[C@H]1[C@H](C#N)[C@H]1CCN[C@H]12,9.1
C#C[C@]12SCC[C@H](C(=O)O)[C@H]1[C@@H](C#N)[C@H]1CCN[C@H]12,17.1
C#C[C@]12SCC[C@H](C(=O)O)[C@@H]1[C@H](C#N)[C@H]1CCN[C@H]12,37.6

C20H32O3S (±4 kJ/mol):

isomer,ΔH relative to the lowest isomer listed (kJ/mol)
COC(=O)[C@H]1CCC[C@H]2CC[C@H](C[C@@H]3SC[C@]4(C)CCC[C@H]34)O[C@@H]21,0.0
CCOc1c(S)ccc(C(C)=O)c1C(C)(C)CC(C)(C)CCCO,180.1

C13H20N6O2P2 (±1.4 kJ/mol):

isomer,ΔH relative to the lowest isomer listed (kJ/mol)
CP(C)c1c(NC(=O)c2nnc[nH]2)cccc1[P@](C)[C@H](O)NN,0.0
CP(C)c1c(NC(=O)c2nnc[nH]2)cccc1[P@](C)[C@@H](O)NN,16.0

C4H4BrF3O (±1.7 kJ/mol):

isomer,ΔH relative to the lowest isomer listed (kJ/mol)
O=C(CBr)CC(F)(F)F,0.0
O=C[C@H](Br)CC(F)(F)F,11.0
C/C(Br)=C/OC(F)(F)F,51.8
FC(F)(F)O/C=C\CBr,53.7
C/C(=C\Br)OC(F)(F)F,54.8
FC(F)(F)/C=C/OCBr,84.1